**Calculated tautomers (gas phase, 298.15 K, ±0.5 kcal/mol)**

| tautomer A | tautomer B | ΔH (A to B) (kcal/mol) | ΔG (A to B) (kcal/mol) | B at equilibrium (%) |
| --- | --- | --- | --- | --- |
| CC(C)(C)C1=NOC(=N)C1 | CC(C)(C)c1cc(N)on1 | -7.3 | -7.2 | >99 |
| CC(C)(C)c1cc(=N)o[nH]1 | CC(C)(C)c1cc(N)on1 | -15.6 | -15.8 | >99 |
| CC(C)(C)c1cc(=O)[nH]o1 | CC(C)(C)c1cc(O)no1 | -3.9 | -3.9 | >99 |
| CC(C)c1cc(C(=N)O)on1 | CC(C)c1cc(C(N)=O)on1 | -12.2 | -12.7 | >99 |
| CC(C)c1cc(=N)[nH]o1 | CC(C)c1cc(N)no1 | -18.4 | -18.6 | >99 |